Enthalpies of isomers of C5H9NO2, computed (gas phase, 298.15 K, machine-learned potential, ±0.4 kcal/mol):

isomer: enthalpy above the lowest of these (kcal/mol)
C[C@H](C[C@H]1CO1)N=O: 75.5
CC(=O)C[C@H]1O[C@@H]1N: 20.1
O=C1C[C@H](CCO)N1: 5.4
CC(=O)N/C=C\CO: 0.0